Electron affinities of radicals (calculated, isolated molecules, 298.15 K, ±0.6 kcal/mol)

radical: anion, electron affinity (kcal/mol)
C=CC([O])C(C)(C)C: C=CC([O-])C(C)(C)C, 50.8
[CH2]C(=O)Nc1cc(Br)cc(C(C)(C)C)n1: [CH2-]C(=O)Nc1cc(Br)cc(C(C)(C)C)n1, 51.2
CC(=O)[N]c1cc(Br)cc(C(C)(C)C)n1: CC(=O)[N-]c1cc(Br)cc(C(C)(C)C)n1, 74.0